Reaction enthalpies from bond strengths, computed (gas phase, 298.15 K, bond dissociation enthalpies in kJ/mol, machine-learned potential, ±3 kJ/mol)

COC(=O)CC=Cc1ccc(Cl)cc1 + hydrogen sulfide, S → SC=Cc1ccc(Cl)cc1 + methyl acetate, COC(C)=O; broken C-C in COC(=O)CC=Cc1ccc(Cl)cc1 405.7, S-H in hydrogen sulfide, S 380.5; formed C-S in SC=Cc1ccc(Cl)cc1 361.9, C-H in methyl acetate, COC(C)=O 412.1; ΔH 786.2 - 774.0 = 12.2 kJ/mol